A relaxed molecule: calculated positions (Å); atoms in the order of the SMILES, hydrogens last

## CS(=O)(=O)/C=C/CCl

{"atoms": ["C", "S", "O", "O", "C", "C", "C", "Cl", "H", "H", "H", "H", "H", "H", "H"],
 "positions": [[-0.248, 1.959, 1.476], [-1.209, 0.674, 0.741], [-2.331, 1.285, 0.091], [-1.41, -0.348, 1.727], [-0.15, 0.043, -0.508], [0.267, -1.215, -0.432], [1.103, -1.929, -1.441], [1.64, -0.907, -2.79], [-0.886, 2.411, 2.232], [0.009, 2.691, 0.715], [0.638, 1.527, 1.93], [0.07, 0.709, -1.33], [-0.031, -1.806, 0.428], [0.542, -2.756, -1.869], [1.995, -2.332, -0.969]]}

C5=C6 E: S2 and C7 on opposite sides